# Bonds broken and formed, computed (isolated molecules, 298.15 K, bond dissociation enthalpies in kJ/mol, ±2 kJ/mol)

C#CCCN[N+](=O)[O-] + S (hydrogen sulfide) → C#CCCS + N[N+](=O)[O-]
Broken: C-N in C#CCCN[N+](=O)[O-] 388.0, S-H in S (hydrogen sulfide) 380.5
Formed: C-S in C#CCCS 316.6, N-H in N[N+](=O)[O-] 443.7
ΔH = 768.5 - 760.3 = 8.2 kJ/mol